## Geometry (calculated, gas phase, Å, at the energy minimum)

### CC(=O)OC[C@@H](O)[C@@H]1CO1, C6H10O4

20
CC(=O)OC[C@@H](O)[C@@H]1CO1 C6H10O4
C -1.583 0.218 2.855
C -0.747 0.854 1.789
O 0.147 1.643 1.985
O -1.117 0.435 0.569
C -0.443 1.044 -0.547
C 0.824 0.303 -0.925
O 1.776 0.252 0.116
C 0.525 -1.112 -1.335
C 1.231 -1.720 -2.455
O -0.111 -1.238 -2.607
H -1.267 0.581 3.826
H -2.632 0.451 2.686
H -1.471 -0.863 2.804
H -0.227 2.083 -0.308
H -1.147 0.989 -1.373
H 1.231 0.825 -1.800
H 1.569 0.941 0.757
H 0.123 -1.750 -0.557
H 1.983 -1.140 -2.976
H 1.335 -2.795 -2.503

Rotational constants (GHz): 2.857, 0.745, 0.682

### CC(=O)OC[C@@H](O)[C@H]1CO1, C6H10O4

20
CC(=O)OC[C@@H](O)[C@H]1CO1 C6H10O4
C -0.077 -0.942 -2.690
C -0.699 -0.163 -1.578
O -1.757 -0.425 -1.055
O 0.080 0.860 -1.204
C -0.370 1.643 -0.084
C -0.236 0.929 1.260
O -1.384 0.203 1.620
C 1.016 0.080 1.291
C 1.062 -1.165 2.048
O 0.938 -1.176 0.618
H -0.828 -1.568 -3.159
H 0.697 -1.570 -2.252
H 0.389 -0.280 -3.414
H 0.278 2.515 -0.107
H -1.403 1.948 -0.236
H -0.118 1.709 2.018
H -1.718 -0.216 0.816
H 1.943 0.617 1.114
H 2.013 -1.524 2.418
H 0.172 -1.476 2.576

Rotational constants (GHz): 2.008, 1.128, 0.971

### CC(=O)OCC(O)O, C4H8O4

16
CC(=O)OCC(O)O C4H8O4
C 0.437 1.045 -2.483
C -0.206 0.767 -1.161
O -1.389 0.610 -0.981
O 0.714 0.703 -0.182
C 0.216 0.443 1.132
C 0.127 -1.047 1.402
O -0.431 -1.128 2.690
O -0.622 -1.736 0.451
H 1.128 1.879 -2.398
H 1.008 0.168 -2.783
H -0.329 1.253 -3.221
H 0.923 0.899 1.818
H -0.767 0.892 1.260
H 1.116 -1.508 1.378
H -0.557 -2.058 2.888
H -1.368 -1.183 0.191

Rotational constants (GHz): 4.671, 1.208, 1.121

### CC(=O)OC[C@@H](O)OC(F)(F)F, C5H7F3O4

19
CC(=O)OC[C@@H](O)OC(F)(F)F C5H7F3O4
C -0.773 1.020 3.218
C -0.307 0.123 2.116
O 0.650 -0.610 2.167
O -1.094 0.242 1.029
C -0.771 -0.602 -0.075
C 0.259 0.046 -0.982
O 1.406 0.441 -0.340
O 0.516 -0.989 -1.955
C 0.786 -0.568 -3.200
F 1.816 0.272 -3.253
F 1.062 -1.625 -3.942
F -0.258 0.068 -3.751
H -0.579 2.052 2.932
H -1.843 0.911 3.366
H -0.231 0.785 4.127
H -0.389 -1.559 0.277
H -1.696 -0.752 -0.622
H -0.143 0.918 -1.494
H 1.587 -0.172 0.383

Rotational constants (GHz): 2.623, 0.401, 0.389

### CC(=O)OC[C@@H](O)c1ccncc1, C9H11NO3

24
CC(=O)OC[C@@H](O)c1ccncc1 C9H11NO3
C 0.702 -4.304 -0.271
C -0.012 -2.988 -0.291
O -1.070 -2.790 -0.842
O 0.653 -2.055 0.400
C -0.004 -0.788 0.611
C 0.064 0.142 -0.599
O -0.953 -0.108 -1.537
C -0.045 1.572 -0.125
C 1.032 2.192 0.502
C 0.892 3.498 0.950
N -0.231 4.211 0.818
C -1.254 3.606 0.213
C -1.215 2.303 -0.274
H 0.435 -4.825 0.647
H 1.778 -4.158 -0.277
H 0.384 -4.899 -1.120
H -1.043 -0.955 0.892
H 0.540 -0.354 1.445
H 1.053 0.009 -1.056
H -1.176 -1.047 -1.490
H 1.975 1.676 0.632
H 1.720 3.999 1.435
H -2.157 4.196 0.108
H -2.068 1.868 -0.771

Rotational constants (GHz): 2.498, 0.365, 0.332

### CC(C)(C)[C@@H](O)CC1CCC1, C10H20O

31
CC(C)(C)[C@@H](O)CC1CCC1 C10H20O
C -0.296 2.295 2.142
C -0.471 1.752 0.723
C 0.551 2.441 -0.181
C -1.886 2.059 0.241
C -0.203 0.234 0.738
O -1.030 -0.445 1.682
C -0.436 -0.475 -0.585
C 0.101 -1.889 -0.578
C 1.632 -2.099 -0.507
C 1.466 -3.287 -1.479
C 0.107 -2.688 -1.900
H 0.684 2.030 2.548
H -0.371 3.383 2.141
H -1.067 1.920 2.816
H 1.571 2.187 0.115
H 0.421 2.164 -1.226
H 0.442 3.523 -0.110
H -2.098 3.124 0.348
H -2.620 1.502 0.823
H -2.013 1.799 -0.810
H 0.851 0.098 1.022
H -0.782 -0.159 2.563
H 0.049 0.080 -1.392
H -1.509 -0.485 -0.791
H -0.386 -2.469 0.206
H 2.081 -2.291 0.466
H 2.156 -1.269 -0.985
H 1.333 -4.222 -0.937
H 2.223 -3.427 -2.248
H 0.221 -2.017 -2.753
H -0.720 -3.368 -2.092

Rotational constants (GHz): 2.173, 0.538, 0.526